Enthalpies of isomers, calculated (gas phase, 298.15 K, ±0.2 kcal/mol):

**C15H16S**

| isomer | ΔH relative to the lowest isomer listed (kcal/mol) |
| --- | --- |
| Cc1ccc([C@@H]2CC[C@@H]2c2cccs2)cc1 | 1.6 |
| Cc1ccc([C@@H]2CC[C@H]2c2cccs2)cc1 | 0.0 |

**C11H18**

| isomer | ΔH relative to the lowest isomer listed (kcal/mol) |
| --- | --- |
| C=C(C)/C=C\C=C/C(C)(C)C | 8.9 |
| C=C(C)/C=C\C=C\C(C)(C)C | 4.0 |
| C=C(C)/C=C/C=C\C(C)(C)C | 3.8 |
| C=C(C)/C=C/C=C/C(C)(C)C | 0.0 |